## Computed proton affinities (isolated molecules, 298.15 K, ±0.5 kcal/mol)

### NC=CC(=O)CCO

| ion formed | atom | proton affinity (kcal/mol) |
| --- | --- | --- |
| NC=CC(=[OH+])CCO | O | 224.1 |
| [NH3+]C=CC(=O)CCO | N | 205.4 |

### NCC(=O)C=CCF

| ion formed | atom | proton affinity (kcal/mol) |
| --- | --- | --- |
| [NH3+]CC(=O)C=CCF | N | 219.6 |
| NCC(=[OH+])C=CCF | O | 213.8 |

### NCC=CC(=O)CC(N)=O

| ion formed | atom | proton affinity (kcal/mol) |
| --- | --- | --- |
| NC(=O)CC(=O)C=CC[NH3+] | N | 233.2 |
| NCC=CC(=O)CC(N)=[OH+] | O | 221.3 |

### NCCC(=O)C=CC(=O)O

| ion formed | atom | proton affinity (kcal/mol) |
| --- | --- | --- |
| [NH3+]CCC(=O)C=CC(=O)O | N | 229.1 |

### NCCC(=O)C=CCCl

| ion formed | atom | proton affinity (kcal/mol) |
| --- | --- | --- |
| [NH3+]CCC(=O)C=CCCl | N | 226.9 |

### NCCC(=O)C=CF

| ion formed | atom | proton affinity (kcal/mol) |
| --- | --- | --- |
| [NH3+]CCC(=O)C=CF | N | 224.9 |